Calculated isomers (gas phase, 298.15 K):

C16H17N3O4 (±4 kJ/mol)

| isomer | enthalpy above the lowest of these (kJ/mol) |
| --- | --- |
| CC(=O)Nc1cc(NC(=O)c2ccc(CO)cc2)c(C(C)=O)[nH]1 | 0 |
| COC(=O)c1ccc2cnoc2c1/C=C/[C@H]1C[C@H]2OCN[C@H]2N1 | 321 |

C10H13NO2 (±1 kJ/mol)

| isomer | enthalpy above the lowest of these (kJ/mol) |
| --- | --- |
| Nc1ccc(C/C(O)=C\CO)cc1 | 14 |
| Nc1ccc(C/C(O)=C/CO)cc1 | 0 |

C13H13NO2 (±3 kJ/mol)

| isomer | enthalpy above the lowest of these (kJ/mol) |
| --- | --- |
| O=[N+]([O-])c1ccc(C=C=CCC2CC2)cc1 | 465 |
| COC(=O)c1cccc2cc(C3CC3)[nH]c12 | 0 |
| N#CCCOC(=O)/C=C/Cc1ccccc1 | 33 |